Calculated conformers (gas phase, atoms numbered as in the SMILES, hydrogens last, ±0.4 kJ/mol)

**CC(C)[C@@H]1CCN(CC[C@H]2C[C@H](C)C2)CCC[C@@H]1C(F)F**

conformer: shape, ΔE (kJ/mol)
1: C1-C2-C4-C5 -179°; C6-N7-C8-C9 -63°; N7-C8-C9-C10 -173°; C8-C9-C10-C11 77°; C17-C18-C19-F20 -63°, 0.00
2: C1-C2-C4-C5 67°; C6-N7-C8-C9 -165°; N7-C8-C9-C10 67°; C8-C9-C10-C11 73°; C17-C18-C19-F20 50°, 0.21
3: C1-C2-C4-C5 -68°; C6-N7-C8-C9 82°; N7-C8-C9-C10 -55°; C8-C9-C10-C11 -170°; C17-C18-C19-F20 51°, 9.31
4: C1-C2-C4-C5 -178°; C6-N7-C8-C9 69°; N7-C8-C9-C10 174°; C8-C9-C10-C11 -49°; C17-C18-C19-F20 49°, 10.01
5: C1-C2-C4-C5 68°; C6-N7-C8-C9 166°; N7-C8-C9-C10 -179°; C8-C9-C10-C11 -175°; C17-C18-C19-F20 -59°, 12.59

**C[C@@H]1C[C@@H](CCO)[C@@H]2[C@@H](Oc3ccno3)CCS[C@@]2(P(C)C)N1**

1: C3-C4-C5-C6 -79°; C4-C5-C6-O7 179°; C5-C6-O7-H35 -64°; C8-C9-O10-C11 -93°; C9-O10-C11-C12 176°, 0.00
2: C3-C4-C5-C6 74°; C4-C5-C6-O7 -171°; C5-C6-O7-H35 58°; C8-C9-O10-C11 -105°; C9-O10-C11-C12 -167°, 5.48
3: C3-C4-C5-C6 -76°; C4-C5-C6-O7 -73°; C5-C6-O7-H35 56°; C8-C9-O10-C11 -108°; C9-O10-C11-C12 10°, 8.85
4: C3-C4-C5-C6 73°; C4-C5-C6-O7 -165°; C5-C6-O7-H35 -166°; C8-C9-O10-C11 -151°; C9-O10-C11-C12 4°, 12.14
5: C3-C4-C5-C6 52°; C4-C5-C6-O7 69°; C5-C6-O7-H35 176°; C8-C9-O10-C11 -163°; C9-O10-C11-C12 -166°, 14.46

**C[C@@H]1C[C@@H](CCO)[C@H]2[C@H](Oc3ccno3)CCS[C@]2(P(C)C)N1**

1: C3-C4-C5-C6 -57°; C4-C5-C6-O7 -171°; C5-C6-O7-H35 -63°; C8-C9-O10-C11 159°; C9-O10-C11-C12 -179°, 0.00
2: C3-C4-C5-C6 -65°; C4-C5-C6-O7 75°; C5-C6-O7-H35 175°; C8-C9-O10-C11 159°; C9-O10-C11-C12 -1°, 3.98
3: C3-C4-C5-C6 -95°; C4-C5-C6-O7 60°; C5-C6-O7-H35 -177°; C8-C9-O10-C11 156°; C9-O10-C11-C12 2°, 6.54
4: C3-C4-C5-C6 -126°; C4-C5-C6-O7 -178°; C5-C6-O7-H35 -61°; C8-C9-O10-C11 159°; C9-O10-C11-C12 179°, 21.03
5: C3-C4-C5-C6 -50°; C4-C5-C6-O7 -53°; C5-C6-O7-H35 -172°; C8-C9-O10-C11 157°; C9-O10-C11-C12 3°, 25.18